Computed bonds broken and formed (isolated molecules, 298.15 K, bond dissociation enthalpies in kcal/mol, machine-learned potential, ±0.5 kcal/mol):

N#Cc1ccc(C2CC(=O)OC2=O)cc1 + BrBr → O=C1CC(Br)C(=O)O1 + N#Cc1ccc(Br)cc1
Broken: C-C in N#Cc1ccc(C2CC(=O)OC2=O)cc1 94.8, Br-Br in BrBr 46.0
Formed: C-Br in O=C1CC(Br)C(=O)O1 59.4, C-Br in N#Cc1ccc(Br)cc1 81.7
ΔH = 140.8 - 141.1 = -0.3 kcal/mol

C=CC(=O)OC + S → COC(=O)S + C=C
Broken: C-C in C=CC(=O)OC 105.0, S-H in S 90.9
Formed: C-S in COC(=O)S 79.3, C-H in C=C 110.5
ΔH = 195.9 - 189.8 = 6.1 kcal/mol